## Isomers of C9H19O4P (computed, gas phase, 298.15 K, from a machine-learned potential, ±3 kJ/mol)

isomer	enthalpy above the lowest of these (kJ/mol)
CO[C@@H]1CCC[C@@H](P(=O)(OC)OC)C1	0.0
COP(=O)(OC)[C@@H]1C[C@@H](C(C)C)CO1	12.0